**Calculated proton affinities (gas phase, 298.15 K, from a machine-learned potential, ±2 kJ/mol)**

**OCCCCO**

| ion formed | atom | proton affinity (kJ/mol) |
| --- | --- | --- |
| OCCCC[OH2+] | O | 888 |

**COCOCc1ccco1**

| ion formed | atom | proton affinity (kJ/mol) |
| --- | --- | --- |
| C[OH+]COCc1ccco1 | O | 855 |
| COC[OH+]Cc1ccco1 | O | 829 |

**C=COC(C=CC(F)F)B(O)O**

| ion formed | atom | proton affinity (kJ/mol) |
| --- | --- | --- |
| C=C[OH+]C(C=CC(F)F)B(O)O | O | 794 |
| C=COC(C=CC(F)F)B(O)[OH2+] | O | 755 |

**C#CC(NB(O)O)C(=O)O**

| ion formed | atom | proton affinity (kJ/mol) |
| --- | --- | --- |
| C#CC([NH2+]B(O)O)C(=O)O | N | 886 |
| C#CC(NB(O)O)C(O)=[OH+] | O | 852 |
| C#CC(NB(O)[OH2+])C(=O)O | O | 784 |

**CC(=O)NCN=CCCc1ccccc1**

| ion formed | atom | proton affinity (kJ/mol) |
| --- | --- | --- |
| CC(=O)NC[NH+]=CCCc1ccccc1 | N | 971 |
| CC(=[OH+])NCN=CCCc1ccccc1 | O | 953 |

**NC(C(=O)NCC=O)c1ccccc1**

| ion formed | atom | proton affinity (kJ/mol) |
| --- | --- | --- |
| [NH3+]C(C(=O)NCC=O)c1ccccc1 | N | 947 |
| NC(C(=[OH+])NCC=O)c1ccccc1 | O | 935 |

**O=S(=O)(C1CCOc2ccccc21)C(F)(F)C1CC1C#CN1CC1**

| ion formed | atom | proton affinity (kJ/mol) |
| --- | --- | --- |
| O=S(=O)(C1CCOc2ccccc21)C(F)(F)C1CC1C#C[NH+]1CC1 | N | 915 |
| O=S(=O)(C1CC[OH+]c2ccccc21)C(F)(F)C1CC1C#CN1CC1 | O | 856 |
| O=S(=[OH+])(C1CCOc2ccccc21)C(F)(F)C1CC1C#CN1CC1 | O | 843 |

**CC(C)C1CCC(N)C(C#N)C1**

| ion formed | atom | proton affinity (kJ/mol) |
| --- | --- | --- |
| CC(C)C1CCC([NH3+])C(C#N)C1 | N | 906 |
| CC(C)C1CCC(N)C(C#[NH+])C1 | N | 835 |